## Bond lengths and angles of O=[N+]([O-])c1ccc(C2=NOCC2)cc1 (computed, gas phase, atoms numbered as in the SMILES, hydrogens last)

bond: length (Å)
- O1=N2: 1.222
- N2-O3: 1.222
- N2-C4: 1.468
- C4:C5: 1.389
- C5:C6: 1.383
- C6:C7: 1.401
- C7-C8: 1.463
- C8=N9: 1.284
- N9-O10: 1.387
- O10-C11: 1.446
- C11-C12: 1.520
- C7:C13: 1.396
- C13:C14: 1.389
- C14:C4: 1.383
- C12-C8: 1.505

angle: value (degrees)
- O1-N2-O3: 124.8
- O1-N2-C4: 117.6
- O3-N2-C4: 117.6
- N2-C4-C5: 118.9
- N2-C4-C14: 118.7
- C5-C4-C14: 122.3
- C4-C5-C6: 118.7
- C5-C6-C7: 120.4
- C6-C7-C8: 120.8
- C6-C7-C13: 119.4
- C8-C7-C13: 119.8
- C7-C8-N9: 121.0
- C7-C8-C12: 125.7
- N9-C8-C12: 113.2